One bond to hydrogen stretched or pressed: calculated positions (Å) and forces (eV/Å, ±0.009); atoms in the order of the SMILES, hydrogens last

molecule                                   bond    relaxed length (Å)  length (Å)  force on H, away from its neighbour (eV/Å)  energy above the relaxed shape (eV)
C=CO[C@@H](/C=C/Cl)c1ccc([N+](=O)[O-])cc1  C2–H19  1.080               1.188       -2.822                                      0.169

C=CO[C@@H](/C=C/Cl)c1ccc([N+](=O)[O-])cc1

26
positions, forces
C 2.391 1.578 1.030 0.096 0.005 -0.021
C 2.445 1.522 -0.300 2.214 0.058 -1.363
O 1.412 1.429 -1.180 0.168 0.003 -0.024
C 0.105 1.441 -0.639 -0.029 0.019 0.019
C -0.862 1.696 -1.760 0.009 -0.011 0.004
C -0.488 1.869 -3.021 -0.019 0.008 -0.005
Cl -1.631 2.138 -4.284 0.002 -0.002 0.006
C -0.240 0.134 0.047 -0.005 -0.029 -0.003
C -1.024 0.132 1.196 -0.003 0.006 0.017
C -1.387 -1.065 1.803 0.000 0.023 -0.013
C -0.944 -2.247 1.235 -0.001 -0.007 -0.001
N -1.320 -3.518 1.867 0.007 -0.047 0.000
O -0.927 -4.549 1.342 -0.012 0.037 0.020
O -2.004 -3.466 2.879 0.006 0.001 -0.010
C -0.160 -2.276 0.091 -0.004 0.039 -0.013
C 0.186 -1.073 -0.504 -0.001 -0.007 0.004
H 3.319 1.664 1.571 -0.006 0.003 0.005
H 1.476 1.527 1.598 -0.001 -0.003 -0.025
H 3.476 1.552 -0.890 -2.453 -0.071 1.393
H 0.026 2.254 0.091 0.000 0.006 0.010
H -1.910 1.711 -1.491 0.008 0.002 0.004
H 0.539 1.858 -3.346 0.014 0.000 0.000
H -1.349 1.070 1.629 -0.003 -0.011 -0.002
H -1.990 -1.092 2.696 0.001 0.000 -0.003
H 0.159 -3.223 -0.315 0.003 -0.017 0.001
H 0.794 -1.063 -1.398 0.004 -0.003 0.001